Computed bond strengths (isolated molecules, 298.15 K, ±2 kJ/mol):

**O=[N+]([O-])C1CN([N+](=O)[O-])CCO1**

bond: radicals formed | bond dissociation enthalpy (kJ/mol)
C-H: O=[N+]([O-])C1CN([N+](=O)[O-])C[CH]O1 + hydrogen atom ([H]) | 412.3
C-H: O=[N+]([O-])C1CN([N+](=O)[O-])[CH]CO1 + hydrogen atom ([H]) | 394.1
C-H: O=[N+]([O-])[C]1CN([N+](=O)[O-])CCO1 + hydrogen atom ([H]) | 382.3
C-H: O=[N+]([O-])C1[CH]N([N+](=O)[O-])CCO1 + hydrogen atom ([H]) | 377.3
C-N: O=[N+][O-] + O=[N+]([O-])N1C[CH]OCC1 | 228.5
N-N: O=[N+]([O-])C1C[N]CCO1 + O=[N+][O-] | 180.5

**CS(=O)(=O)CNS(=O)(=O)c1cccc(C(N)=O)c1**

C-H: CS(=O)(=O)CNS(=O)(=O)c1cc[c]c(C(N)=O)c1 + hydrogen atom ([H]) | 483.0
C-H: CS(=O)(=O)CNS(=O)(=O)c1[c]ccc(C(N)=O)c1 + hydrogen atom ([H]) | 482.4
C-H: CS(=O)(=O)CNS(=O)(=O)c1c[c]cc(C(N)=O)c1 + hydrogen atom ([H]) | 474.6
N-H: CS(=O)(=O)CNS(=O)(=O)c1cccc(C([NH])=O)c1 + hydrogen atom ([H]) | 473.7
C-H: CS(=O)(=O)CNS(=O)(=O)c1[c]c(C(N)=O)ccc1 + hydrogen atom ([H]) | 472.4
C-H: [CH2]S(=O)(=O)CNS(=O)(=O)c1cccc(C(N)=O)c1 + hydrogen atom ([H]) | 435.9
N-H: CS(=O)(=O)C[N]S(=O)(=O)c1cccc(C(N)=O)c1 + hydrogen atom ([H]) | 430.6
C-C: CS(=O)(=O)CNS(=O)(=O)c1c[c]ccc1 + N[C]=O | 430.1
C-N: CS(=O)(=O)CNS(=O)(=O)c1cccc([C]=O)c1 + amino radical ([NH2]) | 424.6
C-H: CS(=O)(=O)[CH]NS(=O)(=O)c1cccc(C(N)=O)c1 + hydrogen atom ([H]) | 395.4
C-N: [CH2]S(C)(=O)=O + [NH]S(=O)(=O)c1cccc(C(N)=O)c1 | 390.8
C-S: CS(=O)(=O)CN[S](=O)=O + NC(=O)c1c[c]ccc1 | 370.3
N-S: CS(=O)(=O)C[NH] + NC(=O)c1cccc([S](=O)=O)c1 | 318.6
C-S: methyl radical ([CH3]) + NC(=O)c1cccc(S(=O)(=O)NC[S](=O)=O)c1 | 297.2
C-S: C[S](=O)=O + [CH2]NS(=O)(=O)c1cccc(C(N)=O)c1 | 284.8

**FC(F)(F)C1(S)CCc2cnsc2CC1**

C-F: fluorine atom ([F]) + F[C](F)C1(S)CCc2cnsc2CC1 | 521.6
C-H: FC(F)(F)C1(S)CCc2[c]nsc2CC1 + hydrogen atom ([H]) | 462.1
C-H: FC(F)(F)C1(S)[CH]Cc2cnsc2CC1 + hydrogen atom ([H]) | 414.5
C-H: FC(F)(F)C1(S)[CH]Cc2sncc2CC1 + hydrogen atom ([H]) | 414.1
C-H: FC(F)(F)C1(S)C[CH]c2cnsc2CC1 + hydrogen atom ([H]) | 376.4
C-C: F[C](F)F + S[C]1CCc2cnsc2CC1 | 372.3
S-H: FC(F)(F)C1([S])CCc2cnsc2CC1 + hydrogen atom ([H]) | 371.3
C-H: FC(F)(F)C1(S)C[CH]c2sncc2CC1 + hydrogen atom ([H]) | 366.9
C-S: FC(F)(F)[C]1CCc2cnsc2CC1 + sulfanyl radical ([SH]) | 298.8

**C#Cc1ccc2nc(C(=O)O)[nH]c2c1**

C-C: [C]#C + O=C(O)c1nc2cc[c]cc2[nH]1 | 585.7
C-H: [C]#Cc1ccc2nc(C(=O)O)[nH]c2c1 + hydrogen atom ([H]) | 547.1
C-H: C#Cc1[c]c2[nH]c(C(=O)O)nc2cc1 + hydrogen atom ([H]) | 483.2
C-H: C#Cc1c[c]c2nc(C(=O)O)[nH]c2c1 + hydrogen atom ([H]) | 481.6
C-H: C#Cc1[c]cc2nc(C(=O)O)[nH]c2c1 + hydrogen atom ([H]) | 479.4
O-H: C#Cc1ccc2nc(C([O])=O)[nH]c2c1 + hydrogen atom ([H]) | 478.1
C-O: C#Cc1ccc2nc([C]=O)[nH]c2c1 + hydroxyl radical ([OH]) | 472.6
C-C: C#Cc1ccc2n[c][nH]c2c1 + O=[C]O | 465.0
N-H: C#Cc1ccc2c(c1)[N]C(C(=O)O)=N2 + hydrogen atom ([H]) | 444.7